**Conformers (computed, gas phase, atoms numbered as in the SMILES, hydrogens last, ±0.4 kJ/mol)**

O=C(O)C(Cc1ccc([N+](=O)[O-])cc1)C(=O)O:

conformer: shape, ΔE (kJ/mol)
1: O1-C2-O3-H18 0°; O1-C2-C4-C5 -121°; C2-C4-C5-C6 60°; C4-C5-C6-C7 82°; C8-C9-N10-O11 -177°; hydrogen bond O17-H···O1 1.73 Å, 0.0
2: O1-C2-O3-H18 0°; O1-C2-C4-C5 -106°; C2-C4-C5-C6 -169°; C4-C5-C6-C7 80°; C8-C9-N10-O11 -180°, 1.5
3: O1-C2-O3-H18 -2°; O1-C2-C4-C5 -117°; C2-C4-C5-C6 59°; C4-C5-C6-C7 -100°; C8-C9-N10-O11 180°, 4.1
4: O1-C2-O3-H18 -1°; O1-C2-C4-C5 76°; C2-C4-C5-C6 59°; C4-C5-C6-C7 -100°; C8-C9-N10-O11 -180°; hydrogen bond O17-H···O1 1.82 Å, 4.5

CC(=O)c1cnc([N+](=O)[O-])cn1:

1: C1-C2-C4-C5 179°; N6-C7-N8-O9 0°, 0.0
2: C1-C2-C4-C5 1°; N6-C7-N8-O9 179°, 21.2

17
CC(=O)c1cnc([N+](=O)[O-])cn1 conformer 1, 0.0 kJ/mol
C 0.570 -2.825 0.971
C 0.047 -2.162 -0.267
O -0.294 -2.771 -1.258
C -0.054 -0.660 -0.263
C -0.525 0.010 -1.395
N -0.627 1.336 -1.422
C -0.259 1.953 -0.321
N -0.367 3.433 -0.330
O -0.773 3.969 -1.339
O -0.030 3.997 0.703
C 0.214 1.319 0.820
N 0.316 -0.009 0.841
H 0.602 -3.897 0.810
H 1.561 -2.442 1.211
H -0.068 -2.584 1.820
H -0.818 -0.542 -2.276
H 0.504 1.877 1.696

17
CC(=O)c1cnc([N+](=O)[O-])cn1 conformer 2, 21.2 kJ/mol
C -2.523 0.625 1.594
C -1.323 1.372 1.074
O -1.169 2.553 1.260
C -0.288 0.587 0.297
C -0.429 -0.777 0.044
N 0.486 -1.467 -0.640
C 1.517 -0.772 -1.051
N 2.552 -1.518 -1.810
O 3.504 -0.855 -2.200
O 2.384 -2.705 -1.987
C 1.692 0.590 -0.820
N 0.778 1.269 -0.139
H -3.162 1.323 2.123
H -2.215 -0.174 2.270
H -3.079 0.168 0.775
H -1.287 -1.334 0.390
H 2.562 1.115 -1.182

O=N[C@H](CC(=O)O)c1ccc([N+](=O)[O-])cc1:

1: O1-N2-C3-C4 1°; N2-C3-C4-C5 67°; C3-C4-C5-O6 22°; C4-C5-O7-H20 -178°; N2-C3-C8-C9 -117°, 0.0
2: O1-N2-C3-C4 -113°; N2-C3-C4-C5 174°; C3-C4-C5-O6 -19°; C4-C5-O7-H20 178°; N2-C3-C8-C9 -130°, 2.0
3: O1-N2-C3-C4 130°; N2-C3-C4-C5 159°; C3-C4-C5-O6 -18°; C4-C5-O7-H20 178°; N2-C3-C8-C9 62°, 3.4
4: O1-N2-C3-C4 -142°; N2-C3-C4-C5 68°; C3-C4-C5-O6 7°; C4-C5-O7-H20 -180°; N2-C3-C8-C9 -112°, 3.6
5: O1-N2-C3-C4 1°; N2-C3-C4-C5 61°; C3-C4-C5-O6 -153°; C4-C5-O7-H20 179°; N2-C3-C8-C9 -117°, 5.6